Reaction thermochemistry, computed (isolated molecules, 298.15 K, ±0.4 to 1 kcal/mol)

reaction: type; heat of reaction (kcal/mol)
- CN(C)C1=CC(c2ccccc2)C1 + hydrogen chloride, Cl ⇌ CN(C)C1(Cl)CC(c2ccccc2)C1: addition of hydrogen chloride to the C=C bond; -19.3
- CN(C)C1=CC(c2ccccc2)C1 + hydrogen chloride, Cl ⇌ CN(C)C1CC(c2ccccc2)C1Cl: addition of hydrogen chloride to the C=C bond; -12.6
- CN(C)C1=CC(c2ccccc2)C1 + chlorine, ClCl ⇌ CN(CCl)C1=CC(c2ccccc2)C1 + hydrogen chloride, Cl: chlorination of a saturated carbon; -33.8
- CN(C)C1=CC(c2ccccc2)C1 + water, O ⇌ CN(C)C1CC(c2ccccc2)C1O: addition of water to the C=C bond; -9.1
- CN(C)C1=CC(c2ccccc2)C1 + nitric acid, O[N+](=O)[O-] ⇌ CN(C)C1=CC(c2cccc([N+](=O)[O-])c2)C1 + water, O: nitration of the aromatic ring with nitric acid; -31.7
- CN(C)C1=CC(c2ccccc2)C1 + nitric acid, O[N+](=O)[O-] ⇌ CN(C)C1=CC(c2ccc([N+](=O)[O-])cc2)C1 + water, O: nitration of the aromatic ring with nitric acid; -31.7
- CN(C)C1=CC(c2ccccc2)C1 + bromine, BrBr ⇌ CN(C)C1(Br)CC(c2ccccc2)C1Br: addition of bromine to the C=C bond; -33.5
- CN(C)C1=CC(c2ccccc2)C1 + hydrogen bromide, Br ⇌ CN(C)C1(Br)CC(c2ccccc2)C1: addition of hydrogen bromide to the C=C bond; -22.2
- CN(C)C1C=C(C2CO2)C1 + hydrogen, [H][H] ⇌ CN(C)C1CC(C2CO2)C1: hydrogenation of the C=C bond; -32.7
- CN(C)C1C=C(C2CO2)C1 + bromine, BrBr ⇌ CN(C)C1CC(Br)(C2CO2)C1Br: addition of bromine to the C=C bond; -33.6
- CN(C)C1C=C(C2CO2)C1 + water, O ⇌ CN(C)C1CC(C2CO2)C1O: addition of water to the C=C bond; -15.8
- CN(C)C1C=C(C2CO2)C1 + water, O ⇌ CN(C)C1C=C(C(O)CO)C1: opening of the epoxide with water; -21.6
- CN(C)C1C=C(C2CO2)C1 + hydrogen bromide, Br ⇌ CN(C)C1CC(C2CO2)C1Br: addition of hydrogen bromide to the C=C bond; -22.9
- CN(C)C1C=C(C2CO2)C1 + chlorine, ClCl ⇌ CN(C)C1(Cl)C=C(C2CO2)C1 + hydrogen chloride, Cl: chlorination of a saturated carbon; -36.4
- CN(C)C1C=C(C2CO2)C1 + hydrogen chloride, Cl ⇌ CN(C)C1CC(Cl)(C2CO2)C1: addition of hydrogen chloride to the C=C bond; -20.9
- CN(C)C1C=C(C2CO2)C1 + water, O ⇌ CN(C)C1CC(O)(C2CO2)C1: addition of water to the C=C bond; -18.2
- COC(=O)C1=CC(c2ccc(C(F)(F)F)cc2)C1 + chlorine, ClCl ⇌ COC(=O)C1=CC(c2ccc(C(F)(F)F)cc2)C1Cl + hydrogen chloride, Cl: chlorination of a saturated carbon; -29.5
- COC(=O)C1=CC(c2ccc(C(F)(F)F)cc2)C1 + chlorine, ClCl ⇌ COC(=O)C1=CC(c2ccc(C(F)(F)F)c(Cl)c2)C1 + hydrogen chloride, Cl: chlorination of the aromatic ring; -26.2
- COC(=O)C1=CC(c2ccc(C(F)(F)F)cc2)C1 + hydrogen chloride, Cl ⇌ COC(=O)C1(Cl)CC(c2ccc(C(F)(F)F)cc2)C1: addition of hydrogen chloride to the C=C bond; -16.2
- COC(=O)C1=CC(c2ccc(C(F)(F)F)cc2)C1 + hydrogen, [H][H] ⇌ COC(=O)C1CC(c2ccc(C(F)(F)F)cc2)C1: hydrogenation of the C=C bond; -32.2
- COC(=O)C1=CC(c2ccc(C(F)(F)F)cc2)C1 + bromine, BrBr ⇌ COC(=O)C1(Br)CC(c2ccc(C(F)(F)F)cc2)C1Br: addition of bromine to the C=C bond; -29.9
- COC(=O)C1=CC(c2ccc(C(F)(F)F)cc2)C1 + methane, C ⇌ CC1=CC(c2ccc(C(F)(F)F)cc2)C1 + methyl formate, COC=O: exchange of groups with methane; 7.0
- COC(=O)C1=CC(c2ccc(C(F)(F)F)cc2)C1 + hydrogen bromide, Br ⇌ COC(=O)C1CC(c2ccc(C(F)(F)F)cc2)C1Br: addition of hydrogen bromide to the C=C bond; -21.4
- COC(=O)C1=CC(c2ccc(C(F)(F)F)cc2)C1 + hydrogen chloride, Cl ⇌ COC(=O)C1CC(c2ccc(C(F)(F)F)cc2)C1Cl: addition of hydrogen chloride to the C=C bond; -19.5
- COC(=O)C1=CCC1 + water, O ⇌ COC(=O)C1(O)CCC1: addition of water to the C=C bond; -16.2
- COC(=O)C1=CCC1 + hydrogen bromide, Br ⇌ COC(=O)C1(Br)CCC1: addition of hydrogen bromide to the C=C bond; -17.8
- COC(=O)C1=CCC1 + water, O ⇌ COC(=O)C1CCC1O: addition of water to the C=C bond; -14.3
- COC(=O)C1=CCC1 + hydrogen, [H][H] ⇌ methoxycarbonylcyclobutane, COC(=O)C1CCC1: hydrogenation of the C=C bond; -31.0
- COC(=O)C1=CCC1 + bromine, BrBr ⇌ COC(=O)C1(Br)CCC1Br: addition of bromine to the C=C bond; -29.2
- COC(=O)C1=CCC1 + hydrogen bromide, Br ⇌ COC(=O)C1CCC1Br: addition of hydrogen bromide to the C=C bond; -20.4
- COC(=O)C1=CCC1 + methane, C ⇌ CC1=CCC1 + methyl formate, COC=O: exchange of groups with methane; 8.0
- COC(=O)C1=CCC1 + chlorine, ClCl ⇌ COC(=O)C1=CC(Cl)C1 + hydrogen chloride, Cl: chlorination of a saturated carbon; -29.6
- COC(=O)C1C=C(Oc2ccccc2)C1 + chlorine, ClCl ⇌ COC(=O)C1(Cl)C=C(Oc2ccccc2)C1 + hydrogen chloride, Cl: chlorination of a saturated carbon; -29.2
- COC(=O)C1C=C(Oc2ccccc2)C1 + hydrogen chloride, Cl ⇌ COC(=O)C1CC(Cl)(Oc2ccccc2)C1: addition of hydrogen chloride to the C=C bond; -19.6
- COC(=O)C1C=C(Oc2ccccc2)C1 + chlorine, ClCl ⇌ COC(=O)C1C=C(Oc2ccccc2Cl)C1 + hydrogen chloride, Cl: chlorination of the aromatic ring; -28.0
- COC(=O)C1C=C(Oc2ccccc2)C1 + chlorine, ClCl ⇌ COC(=O)C1C=C(Oc2ccc(Cl)cc2)C1 + hydrogen chloride, Cl: chlorination of the aromatic ring; -28.9
- COC(=O)C1C=C(Oc2ccccc2)C1 + water, O ⇌ methanol, CO + O=C(O)C1C=C(Oc2ccccc2)C1: hydrolysis of the C(=O)-O bond; 4.7
- COC(=O)C1C=C(Oc2ccccc2)C1 + water, O ⇌ COC(=O)C1CC(O)(Oc2ccccc2)C1: addition of water to the C=C bond; -20.9
- COC(=O)C1C=C(Oc2ccccc2)C1 + bromine, BrBr ⇌ COC(=O)C1CC(Br)(Oc2ccccc2)C1Br: addition of bromine to the C=C bond; -30.3
- COC(=O)C1C=C(Oc2ccccc2)C1 + water, O ⇌ COC(=O)C1CC(Oc2ccccc2)C1O: addition of water to the C=C bond; -14.5
- COC(=O)C1C=C(c2ccc(Cl)cc2)C1 + hydrogen, [H][H] ⇌ COC(=O)C1CC(c2ccc(Cl)cc2)C1: hydrogenation of the C=C bond; -28.8
- COC(=O)C1C=C(c2ccc(Cl)cc2)C1 + chlorine, ClCl ⇌ COC(=O)C1C=C(c2ccc(Cl)c(Cl)c2)C1 + hydrogen chloride, Cl: chlorination of the aromatic ring; -27.1
- COC(=O)C1C=C(c2ccc(Cl)cc2)C1 + chlorine, ClCl ⇌ COC(=O)C1C=C(c2ccc(Cl)cc2)C1Cl + hydrogen chloride, Cl: chlorination of a saturated carbon; -30.2
- COC(=O)C1C=C(c2ccc(Cl)cc2)C1 + water, O ⇌ COC(=O)C1CC(O)(c2ccc(Cl)cc2)C1: addition of water to the C=C bond; -12.0
- COC(=O)C1C=C(c2ccc(Cl)cc2)C1 + water, O ⇌ methanol, CO + O=C(O)C1C=C(c2ccc(Cl)cc2)C1: hydrolysis of the C(=O)-O bond; 5.0
- COC(=O)C1C=C(c2ccc(Cl)cc2)C1 + bromine, BrBr ⇌ COC(=O)C1CC(Br)(c2ccc(Cl)cc2)C1Br: addition of bromine to the C=C bond; -28.8
- COC(=O)C1C=C(c2ccc(Cl)cc2)C1 + hydrogen bromide, Br ⇌ COC(=O)C1CC(c2ccc(Cl)cc2)C1Br: addition of hydrogen bromide to the C=C bond; -18.2
- COC(=O)C1C=C(c2ccc(Cl)cc2)C1 + hydrogen chloride, Cl ⇌ COC(=O)C1CC(Cl)(c2ccc(Cl)cc2)C1: addition of hydrogen chloride to the C=C bond; -15.3
- COC(=O)C1C=C(c2ccc(F)cc2)C1 + hydrogen chloride, Cl ⇌ COC(=O)C1CC(c2ccc(F)cc2)C1Cl: addition of hydrogen chloride to the C=C bond; -16.4
- COC(=O)C1C=C(c2ccc(F)cc2)C1 + chlorine, ClCl ⇌ COC(=O)C1C=C(c2ccc(F)cc2Cl)C1 + hydrogen chloride, Cl: chlorination of the aromatic ring; -28.2
- COC(=O)C1C=C(c2ccc(F)cc2)C1 + water, O ⇌ methanol, CO + O=C(O)C1C=C(c2ccc(F)cc2)C1: hydrolysis of the C(=O)-O bond; 5.0
- COC(=O)C1C=C(c2ccc(F)cc2)C1 + methane, C ⇌ CC1C=C(c2ccc(F)cc2)C1 + methyl formate, COC=O: exchange of groups with methane; 8.5
- COC(=O)C1C=C(c2ccc(F)cc2)C1 + hydrogen chloride, Cl ⇌ COC(=O)C1CC(Cl)(c2ccc(F)cc2)C1: addition of hydrogen chloride to the C=C bond; -15.4
- COC(=O)C1C=C(c2ccc(F)cc2)C1 + water, O ⇌ COC(=O)C1CC(c2ccc(F)cc2)C1O: addition of water to the C=C bond; -12.8
- COC(=O)C1C=C(c2ccc(F)cc2)C1 + hydrogen, [H][H] ⇌ COC(=O)C1CC(c2ccc(F)cc2)C1: hydrogenation of the C=C bond; -28.8
- COC(=O)C1C=C(c2ccc(F)cc2)C1 + nitric acid, O[N+](=O)[O-] ⇌ COC(=O)C1C=C(c2ccc(F)c([N+](=O)[O-])c2)C1 + water, O: nitration of the aromatic ring with nitric acid; -23.0
- COC(=O)C1C=CC1 + hydrogen bromide, Br ⇌ COC(=O)C1CC(Br)C1: addition of hydrogen bromide to the C=C bond; -22.6
- COC(=O)C1C=CC1 + methane, C ⇌ CC1C=CC1 + methyl formate, COC=O: exchange of groups with methane; 8.5
- COC(=O)C1C=CC1 + water, O ⇌ methanol, CO + O=C(O)C1C=CC1: hydrolysis of the C(=O)-O bond; 4.9
- COC(=O)C1C=CC1 + water, O ⇌ COC(=O)C1CC(O)C1: addition of water to the C=C bond; -16.9
- COC(=O)C1C=CC1 + chlorine, ClCl ⇌ O=C(OCCl)C1C=CC1 + hydrogen chloride, Cl: chlorination of a saturated carbon; -28.4
- COC(=O)C1C=CC1 + hydrogen, [H][H] ⇌ methoxycarbonylcyclobutane, COC(=O)C1CCC1: hydrogenation of the C=C bond; -33.4
- COC(=O)C1C=CC1 + bromine, BrBr ⇌ COC(=O)C1CC(Br)C1Br: addition of bromine to the C=C bond; -34.8
- COC(=O)C1C=CC1 + chlorine, ClCl ⇌ COC(=O)C1C=CC1Cl + hydrogen chloride, Cl: chlorination of a saturated carbon; -30.1
- COC1=CC(OC(C)=O)C1 + chlorine, ClCl ⇌ COC1=CC(OC(=O)CCl)C1 + hydrogen chloride, Cl: chlorination of a saturated carbon; -23.2
- COC1=CC(OC(C)=O)C1 + chlorine, ClCl ⇌ COC1=CC(OC(C)=O)C1Cl + hydrogen chloride, Cl: chlorination of a saturated carbon; -29.2
- COC1=CC(OC(C)=O)C1 + water, O ⇌ COC1CC(OC(C)=O)C1O: addition of water to the C=C bond; -8.8
- COC1=CC(OC(C)=O)C1 + bromine, BrBr ⇌ COC1(Br)CC(OC(C)=O)C1Br: addition of bromine to the C=C bond; -28.9
- COC1=CC(OC(C)=O)C1 + hydrogen chloride, Cl ⇌ COC1CC(OC(C)=O)C1Cl: addition of hydrogen chloride to the C=C bond; -13.7
- COC1=CC(OC(C)=O)C1 + hydrogen chloride, Cl ⇌ COC1(Cl)CC(OC(C)=O)C1: addition of hydrogen chloride to the C=C bond; -17.2
- COC1=CC(OC(C)=O)C1 + hydrogen, [H][H] ⇌ COC1CC(OC(C)=O)C1: hydrogenation of the C=C bond; -26.9
- COC1=CC(OC(C)=O)C1 + hydrogen bromide, Br ⇌ COC1(Br)CC(OC(C)=O)C1: addition of hydrogen bromide to the C=C bond; -18.7
- COC1=CC([N+](=O)[O-])C1 + hydrogen, [H][H] ⇌ COC1CC([N+](=O)[O-])C1: hydrogenation of the C=C bond; -26.8
- COC1=CC([N+](=O)[O-])C1 + hydrogen bromide, Br ⇌ COC1(Br)CC([N+](=O)[O-])C1: addition of hydrogen bromide to the C=C bond; -18.1
- COC1=CC([N+](=O)[O-])C1 + chlorine, ClCl ⇌ COC1=CC(Cl)([N+](=O)[O-])C1 + hydrogen chloride, Cl: chlorination of a saturated carbon; -26.5
- COC1=CC([N+](=O)[O-])C1 + 3 hydrogen, [H][H] ⇌ COC1=CC(N)C1 + 2 water, O: reduction of the nitro group with hydrogen; -103.3
- COC1=CC([N+](=O)[O-])C1 + bromine, BrBr ⇌ COC1(Br)CC([N+](=O)[O-])C1Br: addition of bromine to the C=C bond; -27.4
- COC1=CC([N+](=O)[O-])C1 + hydrogen chloride, Cl ⇌ COC1(Cl)CC([N+](=O)[O-])C1: addition of hydrogen chloride to the C=C bond; -16.7
- COC1=CC([N+](=O)[O-])C1 + hydrogen chloride, Cl ⇌ COC1CC([N+](=O)[O-])C1Cl: addition of hydrogen chloride to the C=C bond; -12.5
- COC1=CC([N+](=O)[O-])C1 + hydrogen bromide, Br ⇌ COC1CC([N+](=O)[O-])C1Br: addition of hydrogen bromide to the C=C bond; -14.3
- COC1=CCC1 + hydrogen bromide, Br ⇌ COC1(Br)CCC1: addition of hydrogen bromide to the C=C bond; -19.9
- COC1=CCC1 + hydrogen chloride, Cl ⇌ COC1(Cl)CCC1: addition of hydrogen chloride to the C=C bond; -18.4
- COC1=CCC1 + hydrogen bromide, Br ⇌ COC1CCC1Br: addition of hydrogen bromide to the C=C bond; -17.1
- COC1=CCC1 + chlorine, ClCl ⇌ ClCOC1=CCC1 + hydrogen chloride, Cl: chlorination of a saturated carbon; -29.7
- COC1=CCC1 + bromine, BrBr ⇌ COC1(Br)CCC1Br: addition of bromine to the C=C bond; -31.1
- COC1=CCC1 + chlorine, ClCl ⇌ COC1=CC(Cl)C1 + hydrogen chloride, Cl: chlorination of a saturated carbon; -31.8
- COC1=CCC1 + water, O ⇌ COC1(O)CCC1: addition of water to the C=C bond; -17.7
- COC1=CCC1 + hydrogen, [H][H] ⇌ methoxycyclobutane, COC1CCC1: hydrogenation of the C=C bond; -27.1
- COC1C=C(C2CO2)C1 + chlorine, ClCl ⇌ COC1C=C(C2OC2Cl)C1 + hydrogen chloride, Cl: chlorination of a saturated carbon; -30.0
- COC1C=C(C2CO2)C1 + bromine, BrBr ⇌ COC1CC(Br)(C2CO2)C1Br: addition of bromine to the C=C bond; -34.4
- COC1C=C(C2CO2)C1 + hydrogen chloride, Cl ⇌ COC1CC(Cl)(C2CO2)C1: addition of hydrogen chloride to the C=C bond; -20.6
- COC1C=C(C2CO2)C1 + chlorine, ClCl ⇌ COC1C=C(C2(Cl)CO2)C1 + hydrogen chloride, Cl: chlorination of a saturated carbon; -30.0
- COC1C=C(C2CO2)C1 + hydrogen chloride, Cl ⇌ COC1CC(C2CO2)C1Cl: addition of hydrogen chloride to the C=C bond; -21.3
- COC1C=C(C2CO2)C1 + water, O ⇌ COC1CC(C2CO2)C1O: addition of water to the C=C bond; -16.0
- COC1C=C(C2CO2)C1 + hydrogen bromide, Br ⇌ COC1CC(Br)(C2CO2)C1: addition of hydrogen bromide to the C=C bond; -22.4
- COC1C=C(C2CO2)C1 + hydrogen, [H][H] ⇌ COC1CC(C2CO2)C1: hydrogenation of the C=C bond; -32.7